**Conformers (computed, isolated molecules, atoms numbered as in the SMILES, hydrogens last, from a machine-learned potential, ±0.004 eV)**

**FCCCc1ccc(F)cc1**

conformer	shape	ΔE (eV)
1	F1-C2-C3-C4 61°; C2-C3-C4-C5 62°; C3-C4-C5-C6 77°	0.000
2	F1-C2-C3-C4 -62°; C2-C3-C4-C5 -180°; C3-C4-C5-C6 91°	0.025
3	F1-C2-C3-C4 178°; C2-C3-C4-C5 63°; C3-C4-C5-C6 69°	0.050
4	F1-C2-C3-C4 -180°; C2-C3-C4-C5 -179°; C3-C4-C5-C6 92°	0.053
5	F1-C2-C3-C4 68°; C2-C3-C4-C5 -73°; C3-C4-C5-C6 -78°	0.113

**[C-]#[N+]CC(F)F**

conformer	shape	ΔE (eV)
1	N2-C3-C4-F5 67°	0.000
2	N2-C3-C4-F5 -60°	0.048

**O[C@@H](Br)/C=C/c1ccncc1**

conformer	shape	ΔE (eV)
1	H12-O1-C2-Br3 61°; O1-C2-C4-C5 -2°; C4-C5-C6-C7 -167°	0.000
2	H12-O1-C2-Br3 60°; O1-C2-C4-C5 132°; C4-C5-C6-C7 -9°	0.017
3	H12-O1-C2-Br3 -67°; O1-C2-C4-C5 122°; C4-C5-C6-C7 -11°	0.044

**O[C@@H](Br)/C=C\c1ccncc1**

conformer	shape	ΔE (eV)
1	H12-O1-C2-Br3 63°; O1-C2-C4-C5 138°; C4-C5-C6-C7 40°	0.000
2	H12-O1-C2-Br3 58°; O1-C2-C4-C5 117°; C4-C5-C6-C7 136°	0.051
3	H12-O1-C2-Br3 -76°; O1-C2-C4-C5 -25°; C4-C5-C6-C7 134°	0.079
4	H12-O1-C2-Br3 -168°; O1-C2-C4-C5 134°; C4-C5-C6-C7 40°	0.167